**Calculated conformers (isolated molecules, atoms numbered as in the SMILES, hydrogens last, ±0.004 eV)**

**CS(=O)(=O)/C=C/[C@@H](C=O)c1ccco1**

conformer,shape,ΔE (eV)
1,C1-S2-C5-C6 106°; C5-C6-C7-C8 115°; C6-C7-C8-O9 -11°; C6-C7-C10-C11 -10°,0.000
2,C1-S2-C5-C6 111°; C5-C6-C7-C8 113°; C6-C7-C8-O9 -107°; C6-C7-C10-C11 3°,0.000
3,C1-S2-C5-C6 -115°; C5-C6-C7-C8 -19°; C6-C7-C8-O9 -11°; C6-C7-C10-C11 -29°,0.015
4,C1-S2-C5-C6 113°; C5-C6-C7-C8 -121°; C6-C7-C8-O9 -96°; C6-C7-C10-C11 114°,0.018
5,C1-S2-C5-C6 -113°; C5-C6-C7-C8 110°; C6-C7-C8-O9 -118°; C6-C7-C10-C11 132°,0.031

**CS(=O)(=O)/C=C\[C@@H](C=O)c1ccco1**

conformer,shape,ΔE (eV)
1,C1-S2-C5-C6 -105°; C5-C6-C7-C8 75°; C6-C7-C8-O9 -11°; C6-C7-C10-C11 123°,0.000
2,C1-S2-C5-C6 94°; C5-C6-C7-C8 163°; C6-C7-C8-O9 -4°; C6-C7-C10-C11 121°,0.018
3,C1-S2-C5-C6 103°; C5-C6-C7-C8 -40°; C6-C7-C8-O9 -45°; C6-C7-C10-C11 -65°,0.096
4,C1-S2-C5-C6 104°; C5-C6-C7-C8 -41°; C6-C7-C8-O9 -44°; C6-C7-C10-C11 -36°,0.097

**C[Si](C)(C)c1ccc(CSc2ccccc2)cc1**

conformer,shape,ΔE (eV)
1,C1-Si2-C5-C6 3°; C7-C8-C9-S10 77°; C8-C9-S10-C11 58°; C9-S10-C11-C12 84°,0.000
2,C1-Si2-C5-C6 59°; C7-C8-C9-S10 -77°; C8-C9-S10-C11 -57°; C9-S10-C11-C12 96°,0.000
3,C1-Si2-C5-C6 -66°; C7-C8-C9-S10 100°; C8-C9-S10-C11 -59°; C9-S10-C11-C12 90°,0.001
4,C1-Si2-C5-C6 128°; C7-C8-C9-S10 -75°; C8-C9-S10-C11 -57°; C9-S10-C11-C12 94°,0.001
5,C1-Si2-C5-C6 54°; C7-C8-C9-S10 -78°; C8-C9-S10-C11 -58°; C9-S10-C11-C12 96°,0.001

**CC(=O)NC(C)(C)CN**

conformer,shape,ΔE (eV)
1,C1-C2-N4-C5 171°; C2-N4-C5-C6 62°; N4-C5-C8-N9 52°; C5-C8-N9-H22 -167°,0.000
2,C1-C2-N4-C5 179°; C2-N4-C5-C6 -176°; N4-C5-C8-N9 -52°; C5-C8-N9-H22 -165°,0.053
3,C1-C2-N4-C5 -177°; C2-N4-C5-C6 176°; N4-C5-C8-N9 178°; C5-C8-N9-H22 -83°,0.100
4,C1-C2-N4-C5 -177°; C2-N4-C5-C6 -180°; N4-C5-C8-N9 85°; C5-C8-N9-H22 70°; hydrogen bond N9-H···O3 2.05 Å,0.121
5,C1-C2-N4-C5 176°; C2-N4-C5-C6 63°; N4-C5-C8-N9 180°; C5-C8-N9-H22 60°,0.126

**C[C@@H]1CCC[C@@H](NO)N1/C=N/O**

conformer,shape,ΔE (eV)
1,C5-C6-N7-O8 -70°; C6-N7-O8-H25 126°; C6-N9-C10-N11 0°; C10-N11-O12-H27 -180°,0.000
2,C5-C6-N7-O8 73°; C6-N7-O8-H25 -129°; C6-N9-C10-N11 -2°; C10-N11-O12-H27 -179°; hydrogen bond N7-H···N11 2.28 Å,0.018
3,C5-C6-N7-O8 -160°; C6-N7-O8-H25 -112°; C6-N9-C10-N11 4°; C10-N11-O12-H27 179°,0.063
4,C5-C6-N7-O8 69°; C6-N7-O8-H25 -125°; C6-N9-C10-N11 2°; C10-N11-O12-H27 -178°; hydrogen bond N7-H···N11 2.04 Å,0.090
5,C5-C6-N7-O8 180°; C6-N7-O8-H25 -65°; C6-N9-C10-N11 -15°; C10-N11-O12-H27 179°; hydrogen bond N7-H···N11 2.12 Å,0.134

**C[C@@H]1CCC[C@H](NO)N1/C=N/O**

conformer,shape,ΔE (eV)
1,C5-C6-N7-O8 168°; C6-N7-O8-H25 116°; C6-N9-C10-N11 -161°; C10-N11-O12-H27 -180°,0.000
2,C5-C6-N7-O8 78°; C6-N7-O8-H25 -126°; C6-N9-C10-N11 -161°; C10-N11-O12-H27 -179°,0.026
3,C5-C6-N7-O8 -66°; C6-N7-O8-H25 127°; C6-N9-C10-N11 -2°; C10-N11-O12-H27 179°; hydrogen bond N7-H···N11 2.29 Å,0.067
4,C5-C6-N7-O8 76°; C6-N7-O8-H25 59°; C6-N9-C10-N11 1°; C10-N11-O12-H27 179°,0.095
5,C5-C6-N7-O8 177°; C6-N7-O8-H25 -125°; C6-N9-C10-N11 7°; C10-N11-O12-H27 -178°; hydrogen bond N7-H···N11 2.07 Å,0.124